Calculated positions (Å), a relaxed molecule. Atoms in the order of the SMILES, hydrogens last

F1: at (0.548, 3.754, -3.724)
C2: at (0.967, 2.461, -3.431)
C3: at (0.131, 1.871, -2.320)
C4: at (0.231, 2.692, -1.039)
C5: at (-0.592, 2.064, 0.080)
C6: at (-0.177, 0.620, 0.348)
C7: at (-1.019, 0.009, 1.471)
C8: at (-0.550, -1.357, 1.889)
C9: at (-1.243, -2.508, 1.520)
C10: at (-0.781, -3.770, 1.885)
C11: at (0.388, -3.897, 2.626)
C12: at (1.089, -2.755, 3.002)
C13: at (0.622, -1.499, 2.636)
C14: at (-0.266, -0.198, -0.938)
C15: at (0.555, 0.427, -2.061)
H16: at (2.018, 2.516, -3.140)
H17: at (0.878, 1.875, -4.346)
H18: at (-0.913, 1.872, -2.653)
H19: at (-0.091, 3.716, -1.227)
H20: at (1.282, 2.737, -0.733)
H21: at (-1.652, 2.082, -0.193)
H22: at (-0.494, 2.652, 0.996)
H23: at (0.870, 0.623, 0.674)
H24: at (-2.061, -0.044, 1.143)
H25: at (-0.991, 0.682, 2.333)
H26: at (-2.155, -2.416, 0.944)
H27: at (-1.334, -4.651, 1.590)
H28: at (0.748, -4.874, 2.912)
H29: at (1.996, -2.843, 3.584)
H30: at (1.169, -0.613, 2.937)
H31: at (0.065, -1.221, -0.755)
H32: at (-1.315, -0.251, -1.246)
H33: at (1.615, 0.411, -1.786)
H34: at (0.455, -0.165, -2.974)

SMILES: FC[C@@H]1CC[C@@H](Cc2ccccc2)CC1